Reaction enthalpies from bond strengths, calculated (isolated molecules, 298.15 K, bond dissociation enthalpies in kcal/mol, machine-learned potential, ±0.6 kcal/mol)

CCC(O)C(=O)OCNC(C)=O + Cl (hydrogen chloride) → CCl (chloromethane) + CC(=O)NCOC(=O)C(C)O: ΔH 7.6 kcal/mol
  broken: C-C in CCC(O)C(=O)OCNC(C)=O 91.1, Cl-H in Cl (hydrogen chloride) 103.0
  formed: C-Cl in CCl (chloromethane) 83.6, C-H in CC(=O)NCOC(=O)C(C)O 102.9